Heats of reaction, computed (isolated molecules, 298.15 K, ±0.03 eV)

reaction,type,heat of reaction (eV)
NCc1nccc(CCCl)n1 + Cl (hydrogen chloride) -> CCc1ccnc(CN)n1 + ClCl (chlorine),reverse of the chlorination of a saturated carbon,1.245